Relaxed molecules, calculated positions (Å). Atoms in the order of the SMILES, hydrogens last

{"atoms": ["C", "O", "C", "C", "C", "C", "C", "O", "C", "C", "C", "H", "H", "H", "H", "H", "H", "H", "H", "H", "H", "H", "H", "H", "H"],
 "positions": [[3.63, -1.18, 0.57], [2.94, -1.27, 1.8], [1.56, -1.56, 1.61], [0.81, -0.4, 1.05], [0.18, -0.42, -0.12], [-0.6, 0.73, -0.68], [-0.13, 1.1, -2.07], [0.73, 0.52, -2.69], [-2.09, 0.45, -0.75], [-3.06, 1.6, -0.68], [-2.91, 0.66, 0.49], [3.23, -0.39, -0.07], [3.58, -2.12, 0.02], [4.67, -0.96, 0.81], [1.45, -2.43, 0.96], [1.19, -1.82, 2.6], [0.82, 0.51, 1.64], [0.2, -1.33, -0.72], [-0.45, 1.61, -0.05], [-0.66, 1.96, -2.52], [-2.36, -0.39, -1.38], [-3.96, 1.54, -1.27], [-2.64, 2.59, -0.58], [-2.4, 1.02, 1.36], [-3.72, -0.03, 0.68]]}

Bonds of each atom but hydrogen, with their lengths:
C1: O2 1.41, H12 1.09, H13 1.09, H14 1.09
O2: C1 1.41, C3 1.42
C3: O2 1.42, C4 1.49, H15 1.09, H16 1.09
C4: C3 1.49, C5 1.33, H17 1.08
C5: C4 1.33, C6 1.50, H18 1.09
C6: C5 1.50, C7 1.51, C9 1.52, H19 1.09
C7: C6 1.51, O8 1.21, H20 1.11
O8: C7 1.21
C9: C6 1.52, C10 1.51, C11 1.50, H21 1.08
C10: C9 1.51, C11 1.51, H22 1.08, H23 1.08
C11: C9 1.50, C10 1.51, H24 1.07, H25 1.08

Double bonds: C4=C5, C7=O8

C6 [C@@H]: H19, C7, C9 clockwise seen from C5
C4=C5 E: C3 and C6 on opposite sides

SMILES: COC/C=C/[C@@H](C=O)C1CC1

---

{"atoms": ["C", "C", "O", "O", "C", "O", "N", "O", "H", "H", "H", "H", "H"],
 "positions": [[2.12, -0.74, -0.51], [1.07, -0.14, 0.37], [1.04, -0.16, 1.56], [0.1, 0.46, -0.39], [-0.98, 1.01, 0.33], [-1.93, 0.02, 0.63], [-2.86, -0.07, -0.47], [-3.63, -0.92, -0.29], [1.66, -1.4, -1.24], [2.84, -1.28, 0.1], [2.63, 0.05, -1.06], [-0.64, 1.42, 1.28], [-1.42, 1.76, -0.32]]}

Bonds of each atom but hydrogen, with their lengths:
C1: C2 1.50, H9 1.09, H10 1.09, H11 1.09
C2: C1 1.50, O3 1.19, O4 1.37
O3: C2 1.19
O4: C2 1.37, C5 1.41
C5: O4 1.41, O6 1.40, H12 1.09, H13 1.09
O6: C5 1.40, N7 1.44
N7: O6 1.44, O8 1.16
O8: N7 1.16

Double bonds: C2=O3, N7=O8

SMILES: CC(=O)OCON=O

---

{"atoms": ["O", "C", "N", "C", "C", "C", "Cl", "H", "H", "H", "H", "H", "H"],
 "positions": [[-1.33, -2.18, -1.48], [-0.78, -1.81, -0.48], [0.15, -0.78, -0.43], [-0.06, 0.41, -1.23], [-0.18, 0.46, 0.26], [0.9, 1.07, 1.09], [0.95, 0.3, 2.71], [-0.91, -2.3, 0.5], [0.82, 0.82, -1.7], [-0.98, 0.45, -1.81], [-1.18, 0.53, 0.67], [0.73, 2.13, 1.25], [1.87, 0.91, 0.63]]}

Bonds of each atom but hydrogen, with their lengths:
O1: C2 1.20
C2: O1 1.20, N3 1.39, H8 1.10
N3: C2 1.39, C4 1.45, C5 1.46
C4: N3 1.45, C5 1.50, H9 1.08, H10 1.09
C5: N3 1.46, C4 1.50, C6 1.49, H11 1.08
C6: C5 1.49, Cl7 1.79, H12 1.09, H13 1.09
Cl7: C6 1.79

Double bond: O1=C2

SMILES: O=CN1C[C@@H]1CCl